Proton affinities of O=S(=O)(NCC1CC1)c1cccc(O)c1 (computed, isolated molecules, 298.15 K, machine-learned potential, ±0.03 eV)

| ion formed | atom | proton affinity (eV) |
| --- | --- | --- |
| O=S(=[OH+])(NCC1CC1)c1cccc(O)c1 | O | 8.737 |
| O=S(=O)(NCC1CC1)c1cccc([OH2+])c1 | O | 7.543 |